Electron affinities of radicals (computed, gas phase, 298.15 K, machine-learned potential, ±0.02 eV)

| radical | anion | electron affinity (eV) |
| --- | --- | --- |
| [CH2]S(=O)(=O)CNC(=O)CCc1ccccc1 | [CH2-]S(=O)(=O)CNC(=O)CCc1ccccc1 | 2.500 |
| CS(=O)(=O)[CH]NC(=O)CCc1ccccc1 | CS(=O)(=O)[CH-]NC(=O)CCc1ccccc1 | 2.016 |
| CS(=O)(=O)C[N]C(=O)CCc1ccccc1 | CS(=O)(=O)C[N-]C(=O)CCc1ccccc1 | 3.625 |
| CS(=O)(=O)CNC(=O)[CH]Cc1ccccc1 | CS(=O)(=O)CNC(=O)[CH-]Cc1ccccc1 | 2.323 |
| [CH2]S(=O)(=O)CNC(=O)CCl | [CH2-]S(=O)(=O)CNC(=O)CCl | 2.625 |
| CS(=O)(=O)[CH]NC(=O)CCl | CS(=O)(=O)[CH-]NC(=O)CCl | 2.179 |
| CS(=O)(=O)C[N]C(=O)CCl | CS(=O)(=O)C[N-]C(=O)CCl | 3.798 |
| CS(=O)(=O)CNC(=O)[CH]Cl | CS(=O)(=O)CNC(=O)[CH-]Cl | 2.427 |
| [CH2]S(=O)(=O)CNC(=O)CF | [CH2-]S(=O)(=O)CNC(=O)CF | 2.604 |
| CS(=O)(=O)[CH]NC(=O)CF | CS(=O)(=O)[CH-]NC(=O)CF | 2.144 |
| CS(=O)(=O)C[N]C(=O)CF | CS(=O)(=O)C[N-]C(=O)CF | 3.858 |
| CS(=O)(=O)CNC(=O)[CH]F | CS(=O)(=O)CNC(=O)[CH-]F | 2.185 |
| [CH2]S(=O)(=O)CNC(=O)CN[N+](=O)[O-] | [CH2-]S(=O)(=O)CNC(=O)CN[N+](=O)[O-] | 2.896 |
| CS(=O)(=O)[CH]NC(=O)CN[N+](=O)[O-] | CS(=O)(=O)[CH-]NC(=O)CN[N+](=O)[O-] | 2.481 |
| CS(=O)(=O)C[N]C(=O)CN[N+](=O)[O-] | CS(=O)(=O)C[N-]C(=O)CN[N+](=O)[O-] | 4.290 |
| CS(=O)(=O)CNC(=O)[CH]N[N+](=O)[O-] | CS(=O)(=O)CNC(=O)[CH-]N[N+](=O)[O-] | 2.659 |
| [CH2]S(=O)(=O)CNC(=O)CS | [CH2-]S(=O)(=O)CNC(=O)CS | 2.596 |
| CS(=O)(=O)[CH]NC(=O)CS | CS(=O)(=O)[CH-]NC(=O)CS | 2.234 |
| CS(=O)(=O)C[N]C(=O)CS | CS(=O)(=O)C[N-]C(=O)CS | 3.785 |
| CS(=O)(=O)CNC(=O)[CH]S | CS(=O)(=O)CNC(=O)[CH-]S | 2.454 |
| CS(=O)(=O)CNC(=O)C[S] | CS(=O)(=O)CNC(=O)C[S-] | 3.058 |
| [CH2]S(=O)(=O)OCC(=O)NCF | [CH2-]S(=O)(=O)OCC(=O)NCF | 3.084 |
| CS(=O)(=O)O[CH]C(=O)NCF | CS(=O)(=O)O[CH-]C(=O)NCF | 2.407 |
| CS(=O)(=O)OCC(=O)[N]CF | CS(=O)(=O)OCC(=O)[N-]CF | 3.804 |
| [CH2]S(=O)CNC(=O)CN | [CH2-]S(=O)CNC(=O)CN | 2.180 |
| CS(=O)[CH]NC(=O)CN | CS(=O)[CH-]NC(=O)CN | 1.631 |
| CS(=O)CNC(=O)[CH]N | CS(=O)CNC(=O)[CH-]N | 1.450 |
| CS[CH]C(=O)NCC(=O)O | CS[CH-]C(=O)NCC(=O)O | 2.615 |
| CSCC(=O)[N]CC(=O)O | CSCC(=O)[N-]CC(=O)O | 3.801 |
| CSCC(=O)N[CH]C(=O)O | CSCC(=O)N[CH-]C(=O)O | 1.842 |
| CSCC(=O)NCC([O])=O | CSCC(=O)NCC(=O)[O-] | 4.049 |
| CS[CH]C(=O)NCC(C)(C)C | CS[CH-]C(=O)NCC(C)(C)C | 1.800 |
| CSCC(=O)[N]CC(C)(C)C | CSCC(=O)[N-]CC(C)(C)C | 2.903 |
| CS[CH]C(=O)NCC(F)(F)F | CS[CH-]C(=O)NCC(F)(F)F | 2.061 |
| CSCC(=O)[N]CC(F)(F)F | CSCC(=O)[N-]CC(F)(F)F | 3.420 |
| CS[CH]C(=O)NCC(N)=O | CS[CH-]C(=O)NCC(N)=O | 2.193 |
| CSCC(=O)[N]CC(N)=O | CSCC(=O)[N-]CC(N)=O | 3.434 |
| CSCC(=O)N[CH]C(N)=O | CSCC(=O)N[CH-]C(N)=O | 1.618 |
| CSCC(=O)NCC([NH])=O | CSCC(=O)NCC([NH-])=O | 3.229 |
| CS[CH]C(=O)NCCN | CS[CH-]C(=O)NCCN | 1.841 |
| CSCC(=O)[N]CCN | CSCC(=O)[N-]CCN | 2.949 |
| CSCC(=O)NCC[NH] | CSCC(=O)NCC[NH-] | 1.480 |